Proton affinities (computed, gas phase, 298.15 K, ±2 kJ/mol):

NC(=O)CC(C(=O)NCCO)C(F)(F)F

ion formed: atom; proton affinity (kJ/mol)
NC(=[OH+])CC(C(=O)NCCO)C(F)(F)F: O; 941.5
NC(=O)CC(C(=[OH+])NCCO)C(F)(F)F: O; 935.1

NC(=O)CC(Cc1ccccc1)C(=O)NCC=O

NC(=O)CC(Cc1ccccc1)C(=[OH+])NCC=O: O; 975.9

NC(=O)CC(S)C(=O)NCC1CC1

NC(=O)CC(S)C(=[OH+])NCC1CC1: O; 957.7

NC(=O)CNC(=O)C(S)C[N+](=O)[O-]

NC(=[OH+])CNC(=O)C(S)C[N+](=O)[O-]: O; 900.4
NC(=O)CNC(=[OH+])C(S)C[N+](=O)[O-]: O; 900.3

NCC(C(=O)NCC(N)=O)C1CC1

NC(=O)CNC(=O)C(C[NH3+])C1CC1: N; 992.7
NCC(C(=[OH+])NCC(N)=O)C1CC1: O; 980.5

NCC(C(=O)NCC(N)=O)[N+](=O)[O-]

NC(=O)CNC(=O)C(C[NH3+])[N+](=O)[O-]: N; 958.7
NCC(C(=[OH+])NCC(N)=O)[N+](=O)[O-]: O; 918.9
NCC(C(=O)NCC(N)=[OH+])[N+](=O)[O-]: O; 915.7